Computed positions (Å), displacements from the relaxed shape (Å), forces (eV/Å, ±0.009) and work on the way back, half of force times distance (eV), a distorted molecule. Atoms in the order of the SMILES, hydrogens last

# COC1=C[C@H]1c1ccc(C#N)cc1

{"atoms": ["C", "O", "C", "C", "C", "C", "C", "C", "C", "C", "N", "C", "C", "H", "H", "H", "H", "H", "H", "H", "H", "H"],
 "positions": [[-1.055, 3.451, -1.79], [-0.356, 2.24, -1.959], [0.348, 1.936, -0.805], [0.773, 2.225, 0.382], [1.192, 0.948, -0.25], [0.727, -0.372, 0.186], [-0.613, -0.529, 0.786], [-1.076, -1.767, 1.184], [-0.286, -2.897, 0.977], [-0.827, -4.158, 1.43], [-1.203, -5.224, 1.783], [0.981, -2.75, 0.466], [1.467, -1.539, 0.066], [-1.655, 3.522, -2.738], [-1.753, 3.426, -0.968], [-0.355, 4.285, -1.712], [0.792, 2.849, 1.234], [2.257, 0.858, -0.61], [-1.2, 0.394, 0.906], [-2.086, -1.822, 1.594], [1.607, -3.658, 0.303], [2.476, -1.468, -0.406]],
 "displacements": [[0.023, -0.008, 0.026], [0.005, 0.015, -0.041], [0.007, -0.022, 0.026], [0.038, -0.015, 0.012], [-0.029, 0.026, 0.007], [0.047, 0.022, -0.008], [-0.023, -0.022, 0.022], [0.003, -0.029, 0.016], [0.01, -0.013, -0.029], [-0.025, 0.003, 0.01], [0.007, -0.032, 0.028], [0.007, 0.036, 0.026], [0.015, 0.007, 0.025], [-0.021, -0.044, 0.003], [0.007, 0.001, -0.001], [0.026, -0.002, -0.017], [0.014, 0.003, -0.018], [0.005, -0.005, -0.006], [-0.005, 0.014, 0.015], [-0.025, 0.0, -0.015], [0.031, 0.016, -0.014], [0.038, 0.0, -0.007]],
 "forces": [[-0.877, 0.486, -1.929], [1.39, -1.066, 2.323], [-1.876, 1.722, -2.407], [-0.884, 0.761, -0.234], [3.282, -2.045, -0.386], [-3.148, -1.285, 1.577], [2.006, 1.011, -0.883], [-0.596, 1.004, -0.287], [-0.951, -0.231, 0.965], [-0.174, -2.384, 0.415], [0.716, 2.457, -0.756], [0.913, -2.398, -0.443], [1.466, 1.53, -0.955], [0.584, 0.314, 0.947], [-0.011, -0.074, 0.448], [-0.172, 0.003, 0.082], [0.146, 0.261, 0.55], [-0.865, 0.206, 0.204], [0.139, -0.666, 0.019], [0.389, -0.267, -0.033], [-0.601, 0.829, 0.267], [-0.873, -0.168, 0.513]],
 "work": [[0.037], [0.052], [0.057], [0.024], [0.076], [0.094], [0.044], [0.018], [0.017], [-0.001], [0.047], [0.046], [-0.004], [0.012], [0.0], [0.003], [0.004], [0.003], [0.005], [0.005], [0.005], [0.018]]}

Sum of the work: 0.561 eV. Energy above the relaxed shape: 0.572 eV